Reaction enthalpies from bond strengths, computed (isolated molecules, 298.15 K, bond dissociation enthalpies in kcal/mol, machine-learned potential, ±0.5 kcal/mol):

C1COCCOC1 + Cl → ClC1CCOCCO1 + [H][H]; broken C-H in C1COCCOC1 96.9, Cl-H in Cl 103.0; formed C-Cl in ClC1CCOCCO1 84.1, H-H in [H][H] 104.1; ΔH 199.9 - 188.2 = 11.7 kcal/mol